## Isomers (calculated, isolated molecules, 298.15 K)

### C12H14N6O (±1.2 kJ/mol)

isomer,relative enthalpy (kJ/mol)
C#C[C@@]1(/C=N/O)CC[C@H](/C=N\c2ccnnn2)[C@@H]1N,18
C#C[C@@]1(/C=N\O)CC[C@@H](/C=N/c2ccnnn2)[C@@H]1N,14
C#C[C@@]1(/C=N/O)CC[C@@H](/C=N\c2ccnnn2)[C@H]1N,9
C#C[C@@]1(/C=N/O)CC[C@H](/C=N/c2ccnnn2)[C@H]1N,0

### C12H22 (±0.9 kJ/mol)

isomer,relative enthalpy (kJ/mol)
C[C@@H](C(C)(C)C)[C@]12CCC[C@H]1C2,4
C[C@@H](C(C)(C)C)[C@@]12CCC[C@@H]1C2,0

### C6H8ClFO (±0.8 kJ/mol)

isomer,relative enthalpy (kJ/mol)
C=CO[C@@H](/C=C/F)CCl,4
C=CO[C@@H](/C=C\F)CCl,0

### C6H7NO4 (±0.9 kJ/mol)

isomer,relative enthalpy (kJ/mol)
CC(=O)O/C=C\C=C/[N+](=O)[O-],9
CC(=O)O/C=C/C=C\[N+](=O)[O-],7
CC(=O)O/C=C/C=C/[N+](=O)[O-],0
CC(=O)O/C=C\C=C\[N+](=O)[O-],0

### C9H7F4NO2 (±3 kJ/mol)

isomer,relative enthalpy (kJ/mol)
O=N[C@@H](COC(F)(F)F)c1ccc(F)cc1,187
O/N=C(\Cc1ccc(F)cc1)OC(F)(F)F,115
O=C(O)[C@@H](NF)c1ccc(C(F)(F)F)cc1,91
CC(=O)c1c(F)cncc1COC(F)(F)F,0

### C6H14ClN3O2S2 (±1 kJ/mol)

isomer,relative enthalpy (kJ/mol)
CN(C)[C@@]1(S(N)(=O)=O)CCN[C@H](Cl)S1,4
CN(C)[C@@]1(S(N)(=O)=O)CCN[C@@H](Cl)S1,0

### C7H7NO (±0.8 kJ/mol)

isomer,relative enthalpy (kJ/mol)
C=C/C=C\C(=O)CC#N,8
C=C/C=C/C(=O)CC#N,0

### C15H11F3 (±1.2 kJ/mol)

isomer,relative enthalpy (kJ/mol)
FC(F)(F)c1cccc(/C=C\c2ccccc2)c1,12
FC(F)(F)c1cccc(/C=C/c2ccccc2)c1,0